## Enthalpies of isomers (computed, isolated molecules, 298.15 K)

### C13H20N4O2 (±0.3 kcal/mol)

isomer                                               ΔH relative to the lowest isomer listed (kcal/mol)
NC(=O)[C@@H]1CC[C@@H]2CCC[C@H]2[C@H]1COc1ncn[nH]1    3.9
NC(=O)[C@@H]1CC[C@@H]2CCC[C@@H]2[C@@H]1COc1ncn[nH]1  3.1
NC(=O)[C@@H]1CC[C@H]2CCC[C@@H]2[C@@H]1COc1ncn[nH]1   0.8
NC(=O)[C@@H]1CC[C@@H]2CCC[C@@H]2[C@H]1COc1ncn[nH]1   0.0

### C7H10O4S (±0.2 kcal/mol)

isomer                        ΔH relative to the lowest isomer listed (kcal/mol)
C[S@@](=O)/C=C\C(=O)CCC(=O)O  2.1
C[S@@](=O)/C=C/C(=O)CCC(=O)O  0.0

### C11H9NO3 (±0.7 kcal/mol)

isomer                            ΔH relative to the lowest isomer listed (kcal/mol)
O=[N+]([O-])c1ccc2cc(C3CC3)oc2c1  93.8
C#Cc1cc(C(N)=O)cc(C(=O)OC)c1      28.6
CC(=O)Nc1ccc2cc(C=O)oc2c1         10.3
COC(=O)c1cc(C#N)cc(C(C)=O)c1      8.8
CC(=O)Nc1cc2ccc(C=O)cc2o1         6.8
CC(=O)c1cc2ccc(C(N)=O)cc2o1       0.0

### C7H9NO4 (±0.2 kcal/mol)

isomer                                   ΔH relative to the lowest isomer listed (kcal/mol)
COC(=O)/C=C/[C@@H]1C[C@@H]1[N+](=O)[O-]  2.6
COC(=O)/C=C\[C@@H]1C[C@@H]1[N+](=O)[O-]  1.2
COC(=O)/C=C\[C@@H]1C[C@H]1[N+](=O)[O-]   0.6
COC(=O)/C=C/[C@@H]1C[C@H]1[N+](=O)[O-]   0.0

### C7H10O4 (±0.5 kcal/mol)

isomer                     ΔH relative to the lowest isomer listed (kcal/mol)
C=C[C@@H](O/C=C/CO)C(=O)O  37.9
CO/C=C/C(=O)COC(C)=O       23.2
CC(=O)C(=O)CC(=O)CCO       15.2
C=C(C)COC(=O)CC(=O)O       0.0

### C12H20N4 (±0.3 kcal/mol)

isomer                                      ΔH relative to the lowest isomer listed (kcal/mol)
c1nc(C[C@@H]2CCCC[C@@H]3CNC[C@@H]32)n[nH]1  1.6
c1nc(C[C@@H]2CCCC[C@H]3CNC[C@@H]32)n[nH]1   1.2
c1nc(C[C@@H]2CCCC[C@H]3CNC[C@H]32)n[nH]1    1.1
c1nc(C[C@@H]2CCCC[C@@H]3CNC[C@H]32)n[nH]1   0.0

### C14H15NO (±0.7 kcal/mol)

isomer                          ΔH relative to the lowest isomer listed (kcal/mol)
CC(=O)/C=C/C=C/C=C/c1ccc(N)cc1  46.7
CC(C)c1ccc2cccc(C(N)=O)c2c1     0.0

### C9H14O3S (±0.2 kcal/mol)

isomer                            ΔH relative to the lowest isomer listed (kcal/mol)
C=CCCC(=O)O[C@@H](C=C)[S@](C)=O   0.6
C=CCCC(=O)O[C@@H](C=C)[S@@](C)=O  0.0